Geometry, calculated (gas phase, Å, at the energy minimum)

C=C[C@@H](OC)O/C=C/OC(C)=O, C8H12O4:

24
C=C[C@@H](OC)O/C=C/OC(C)=O
H 0.001 1.871 -1.752
C -0.356 0.772 0.001
H -1.075 -1.576 -2.307
H 3.043 -0.024 -0.478
C 0.153 0.945 -1.217
C -1.552 1.697 1.781
H -1.715 3.815 1.995
H -2.551 2.855 3.248
C 1.364 -1.127 -1.331
O 0.351 -1.939 -0.844
H -3.221 2.993 1.609
H -0.286 -0.103 0.620
O -1.054 1.852 0.531
O -1.410 0.704 2.442
H -1.207 -3.096 -1.393
H 0.044 -2.917 -2.645
C 2.389 -1.447 0.930
C -2.306 2.924 2.194
C 2.338 -0.809 -0.235
H 3.135 -1.190 1.667
H 1.877 -1.623 -2.161
O 0.875 0.056 -1.957
H 1.683 -2.228 1.169
C -0.519 -2.402 -1.864

Rotational constants (GHz): 1.513, 0.489, 0.463

C=C[C@@H](OC)O/C=C/[S@](C)=O, C7H12O3S:

23
C=C[C@@H](OC)O/C=C/[S@](C)=O
H -1.671 -1.785 -1.268
H -2.162 -0.384 -3.209
C 0.097 0.443 1.887
H 0.423 -0.196 2.697
H -1.514 1.127 4.098
O -0.810 2.742 1.016
C 2.718 -0.792 -1.420
O 0.451 -1.181 0.239
C -1.156 -0.467 -2.828
H 2.868 -0.550 -0.368
H -0.373 0.087 -3.324
H -0.210 0.763 -0.171
H 2.994 -1.835 -1.591
H -2.500 1.209 2.599
S -0.331 2.113 2.270
C -1.797 1.735 3.241
H 3.335 -0.147 -2.036
H -2.211 2.684 3.573
C 0.476 -1.401 -1.180
C 0.087 0.070 0.608
H 0.804 -2.443 -1.247
O 1.373 -0.561 -1.811
C -0.890 -1.229 -1.772

Rotational constants (GHz): 1.642, 0.466, 0.431

C=C[C@@H](OC)O/C=C/[N+](=O)[O-], C6H9NO4:

20
C=C[C@@H](OC)O/C=C/[N+](=O)[O-]
H 1.765 1.407 1.174
O -2.216 -1.441 2.335
O 0.924 -0.703 -0.088
H 1.700 0.405 -1.540
H 0.750 -2.571 1.802
C -1.384 0.800 -2.303
H -1.014 -0.326 0.588
O 0.434 1.554 -0.416
C -0.363 0.003 -2.006
C 0.726 0.364 -1.045
N -1.225 -2.152 2.455
H 1.198 3.032 0.727
H -1.476 1.777 -1.853
H -2.143 0.486 -3.004
C -0.079 -1.912 1.618
C -0.132 -0.941 0.704
H -0.263 -0.976 -2.455
H 2.400 2.201 -0.287
C 1.520 2.069 0.344
O -1.124 -3.079 3.251

Rotational constants (GHz): 1.908, 0.548, 0.498